## Computed conformers of C=CCCc1cccc(Cl)c1 (isolated molecules, atoms numbered as in the SMILES, hydrogens last, ±0.1 kcal/mol)

{"conformer": "1", "shape": "C1-C2-C3-C4 117°; C2-C3-C4-C5 179°; C3-C4-C5-C6 89°", "relative_energy_kcal_per_mol": 0.00}
{"conformer": "2", "shape": "C1-C2-C3-C4 -117°; C2-C3-C4-C5 -179°; C3-C4-C5-C6 89°", "relative_energy_kcal_per_mol": 0.01}
{"conformer": "3", "shape": "C1-C2-C3-C4 117°; C2-C3-C4-C5 63°; C3-C4-C5-C6 -101°", "relative_energy_kcal_per_mol": 0.03}
{"conformer": "4", "shape": "C1-C2-C3-C4 117°; C2-C3-C4-C5 63°; C3-C4-C5-C6 77°", "relative_energy_kcal_per_mol": 0.04}
{"conformer": "5", "shape": "C1-C2-C3-C4 115°; C2-C3-C4-C5 -68°; C3-C4-C5-C6 -82°", "relative_energy_kcal_per_mol": 0.04}